Bond lengths and angles, computed (isolated molecules, atoms numbered as in the SMILES, hydrogens last):

C=CC/C(CS(C)(=O)=O)=N/O:

bond     length (Å)
C1=C2    1.332
C2-C3    1.502
C3-C4    1.503
C4-C5    1.497
C5-S6    1.786
S6-C7    1.763
S6=O8    1.432
S6=O9    1.435
C4=N10   1.280
N10-O11  1.407

angle       value (degrees)
C1-C2-C3    123.6
C2-C3-C4    111.3
C3-C4-C5    119.1
C3-C4-N10   116.9
C5-C4-N10   124.0
C4-C5-S6    113.2
C5-S6-C7    104.4
C5-S6-O8    107.0
C5-S6-O9    107.8
C7-S6-O8    108.5
C7-S6-O9    108.1
O8-S6-O9    120.0
C4-N10-O11  112.1

C=CC/C(CS)=N/O:

bond   length (Å)
C1=C2  1.332
C2-C3  1.501
C3-C4  1.501
C4-C5  1.495
C5-S6  1.820
C4=N7  1.279
N7-O8  1.410

angle     value (degrees)
C1-C2-C3  124.1
C2-C3-C4  111.7
C3-C4-C5  119.1
C3-C4-N7  116.9
C5-C4-N7  124.0
C4-C5-S6  111.0
C4-N7-O8  111.1

C=CC/C(CS)=N\O:

bond   length (Å)
C1=C2  1.332
C2-C3  1.502
C3-C4  1.503
C4-C5  1.493
C5-S6  1.819
C4=N7  1.279
N7-O8  1.406

angle     value (degrees)
C1-C2-C3  123.8
C2-C3-C4  109.9
C3-C4-C5  119.4
C3-C4-N7  125.2
C5-C4-N7  115.4
C4-C5-S6  112.2
C4-N7-O8  111.4

C=CC/C(C[SiH3])=N/O:

bond    length (Å)
C1=C2   1.332
C2-C3   1.501
C3-C4   1.505
C4-C5   1.491
C5-Si6  1.881
C4=N7   1.280
N7-O8   1.410

angle      value (degrees)
C1-C2-C3   124.2
C2-C3-C4   111.6
C3-C4-C5   119.1
C3-C4-N7   116.0
C5-C4-N7   124.9
C4-C5-Si6  111.4
C4-N7-O8   111.0